**Computed proton affinities (isolated molecules, 298.15 K, from a machine-learned potential, ±0.6 kcal/mol)**

**COCC(C)OO**

{"ion_formed": "C[OH+]CC(C)OO", "atom": "O", "proton_affinity_kcal_per_mol": 202.3}

**COCCC(=O)Cc1ccc(C)cc1**

{"ion_formed": "COCCC(=[OH+])Cc1ccc(C)cc1", "atom": "O", "proton_affinity_kcal_per_mol": 216.3}

**CS(=O)(=O)C1CCC(CN)CC1N**

{"ion_formed": "CS(=O)(=O)C1CCC(CN)CC1[NH3+]", "atom": "N", "proton_affinity_kcal_per_mol": 230.7}

**CC(=O)Oc1ccc2nc[nH]c2c1**

{"ion_formed": "CC(=O)Oc1ccc2[nH+]c[nH]c2c1", "atom": "N", "proton_affinity_kcal_per_mol": 228.0}
{"ion_formed": "CC(=[OH+])Oc1ccc2nc[nH]c2c1", "atom": "O", "proton_affinity_kcal_per_mol": 202.7}
{"ion_formed": "CC(=O)[OH+]c1ccc2nc[nH]c2c1", "atom": "O", "proton_affinity_kcal_per_mol": 183.6}

**CN(C)c1c[nH]c(OC(F)(F)F)c1CNc1nnc[nH]1**

{"ion_formed": "C[NH+](C)c1c[nH]c(OC(F)(F)F)c1CNc1nnc[nH]1", "atom": "N", "proton_affinity_kcal_per_mol": 247.9}
{"ion_formed": "CN(C)c1c[nH]c(OC(F)(F)F)c1CNc1[nH]cn[nH+]1", "atom": "N", "proton_affinity_kcal_per_mol": 246.8}
{"ion_formed": "CN(C)c1c[nH]c(OC(F)(F)F)c1CNc1n[nH+]c[nH]1", "atom": "N", "proton_affinity_kcal_per_mol": 245.1}
{"ion_formed": "CN(C)c1c[nH]c(OC(F)(F)F)c1C[NH2+]c1nnc[nH]1", "atom": "N", "proton_affinity_kcal_per_mol": 218.4}